**Bonds broken and formed (computed, isolated molecules, 298.15 K, bond dissociation enthalpies in kcal/mol, ±0.6 kcal/mol)**

C#CC1CCC=CC1Oc1ccccc1 + OO → C#CO + OC1CCC=CC1Oc1ccccc1: ΔH -44.5 kcal/mol
  broken: C-C in C#CC1CCC=CC1Oc1ccccc1 125.0, O-O in OO 50.1
  formed: C-O in C#CO 122.4, C-O in OC1CCC=CC1Oc1ccccc1 97.2